## Conformers (computed, gas phase, atoms numbered as in the SMILES, hydrogens last, ±0.1 kcal/mol)

### C=Cc1cccc(OC[C@@]23C[C@@H](P(C)C)SCC[C@H]2C[C@@H]3C=O)c1

conformer: shape | relative energy (kcal/mol)
1: C1-C2-C3-C4 -8°; C6-C7-O8-C9 0°; C7-O8-C9-C10 -179°; O8-C9-C10-C11 66°; C11-C12-P13-C14 85° | 0.00
2: C1-C2-C3-C4 -2°; C6-C7-O8-C9 1°; C7-O8-C9-C10 -176°; O8-C9-C10-C11 61°; C11-C12-P13-C14 -55° | 0.22
3: C1-C2-C3-C4 -4°; C6-C7-O8-C9 -178°; C7-O8-C9-C10 -179°; O8-C9-C10-C11 61°; C11-C12-P13-C14 -55° | 0.37
4: C1-C2-C3-C4 -13°; C6-C7-O8-C9 179°; C7-O8-C9-C10 180°; O8-C9-C10-C11 179°; C11-C12-P13-C14 -158° | 1.02
5: C1-C2-C3-C4 6°; C6-C7-O8-C9 0°; C7-O8-C9-C10 180°; O8-C9-C10-C11 -179°; C11-C12-P13-C14 -159° | 1.91

### C=Cc1cccc(OC[C@@]23C[C@H](P(C)C)SCC[C@@H]2C[C@@H]3C=O)c1

1: C1-C2-C3-C4 14°; C6-C7-O8-C9 180°; C7-O8-C9-C10 -180°; O8-C9-C10-C11 57°; C11-C12-P13-C14 -86° | 0.00
2: C1-C2-C3-C4 -169°; C6-C7-O8-C9 177°; C7-O8-C9-C10 -178°; O8-C9-C10-C11 54°; C11-C12-P13-C14 -70° | 0.10
3: C1-C2-C3-C4 -170°; C6-C7-O8-C9 -178°; C7-O8-C9-C10 179°; O8-C9-C10-C11 -68°; C11-C12-P13-C14 -78° | 0.88
4: C1-C2-C3-C4 -178°; C6-C7-O8-C9 1°; C7-O8-C9-C10 179°; O8-C9-C10-C11 178°; C11-C12-P13-C14 171° | 1.39
5: C1-C2-C3-C4 176°; C6-C7-O8-C9 -179°; C7-O8-C9-C10 177°; O8-C9-C10-C11 -69°; C11-C12-P13-C14 59° | 2.44

### C=Cc1cccc(S(=O)(=O)NC2CC2)n1

1: C1-C2-C3-C4 -180°; C6-C7-S8-O9 -22°; C7-S8-N11-C12 57°; S8-N11-C12-C13 146° | 0.00
2: C1-C2-C3-C4 5°; C6-C7-S8-O9 111°; C7-S8-N11-C12 57°; S8-N11-C12-C13 146° | 0.62
3: C1-C2-C3-C4 -176°; C6-C7-S8-O9 -8°; C7-S8-N11-C12 -65°; S8-N11-C12-C13 -140° | 1.18
4: C1-C2-C3-C4 -172°; C6-C7-S8-O9 -2°; C7-S8-N11-C12 -107°; S8-N11-C12-C13 154° | 1.97
5: C1-C2-C3-C4 2°; C6-C7-S8-O9 122°; C7-S8-N11-C12 -113°; S8-N11-C12-C13 145° | 2.80

### C=Cc1cccc(S[C@@]2(C(F)F)CCCC[C@@H]2C(F)F)c1

1: C1-C2-C3-C4 166°; C6-C7-S8-C9 89°; C7-S8-C9-C10 -90°; S8-C9-C10-F11 -173°; C16-C17-C18-F19 -56°; S8 on C9 equatorial; C10 on C9 axial; C18 on C17 equatorial | 0.00
2: C1-C2-C3-C4 -6°; C6-C7-S8-C9 -108°; C7-S8-C9-C10 -93°; S8-C9-C10-F11 61°; C16-C17-C18-F19 49°; S8 on C9 axial; C10 on C9 equatorial; C18 on C17 axial | 0.70
3: C1-C2-C3-C4 -14°; C6-C7-S8-C9 91°; C7-S8-C9-C10 -67°; S8-C9-C10-F11 81°; C16-C17-C18-F19 -46°; S8 on C9 equatorial; C10 on C9 axial; C18 on C17 equatorial | 0.84
4: C1-C2-C3-C4 171°; C6-C7-S8-C9 -101°; C7-S8-C9-C10 -93°; S8-C9-C10-F11 73°; C16-C17-C18-F19 74°; S8 on C9 equatorial; C10 on C9 axial; C18 on C17 equatorial | 0.88
5: C1-C2-C3-C4 6°; C6-C7-S8-C9 99°; C7-S8-C9-C10 -57°; S8-C9-C10-F11 -65°; C16-C17-C18-F19 152°; S8 on C9 axial; C10 on C9 equatorial; C18 on C17 axial | 1.87

### C=Cc1cccc(S[C@@]2(C(F)F)CCCC[C@H]2C(F)F)c1

1: C1-C2-C3-C4 1°; C6-C7-S8-C9 -93°; C7-S8-C9-C10 -60°; S8-C9-C10-F11 -171°; C16-C17-C18-F19 50°; S8 on C9 axial; C10 on C9 equatorial; C18 on C17 equatorial | 0.00
2: C1-C2-C3-C4 163°; C6-C7-S8-C9 -109°; C7-S8-C9-C10 -90°; S8-C9-C10-F11 74°; C16-C17-C18-F19 -176°; S8 on C9 axial; C10 on C9 equatorial; C18 on C17 equatorial | 0.89
3: C1-C2-C3-C4 2°; C6-C7-S8-C9 -108°; C7-S8-C9-C10 -90°; S8-C9-C10-F11 74°; C16-C17-C18-F19 63°; S8 on C9 axial; C10 on C9 equatorial; C18 on C17 equatorial | 1.12
4: C1-C2-C3-C4 -167°; C6-C7-S8-C9 95°; C7-S8-C9-C10 -53°; S8-C9-C10-F11 -172°; C16-C17-C18-F19 -145°; S8 on C9 axial; C10 on C9 equatorial; C18 on C17 equatorial | 1.51
5: C1-C2-C3-C4 12°; C6-C7-S8-C9 -90°; C7-S8-C9-C10 -53°; S8-C9-C10-F11 -172°; C16-C17-C18-F19 -144°; S8 on C9 axial; C10 on C9 equatorial; C18 on C17 equatorial | 1.64

### C=Cc1cccc(S[C@@H]2C[C@@H]([Si](C)(C)CC)CCS2)c1

1: C1-C2-C3-C4 171°; C6-C7-S8-C9 -75°; C7-S8-C9-C10 -72°; C10-C11-Si12-C13 166°; C11-Si12-C15-C16 59°; S8 on C9 equatorial; Si12 on C11 axial | 0.00
2: C1-C2-C3-C4 -10°; C6-C7-S8-C9 -22°; C7-S8-C9-C10 -150°; C10-C11-Si12-C13 -177°; C11-Si12-C15-C16 -53°; S8 on C9 equatorial; Si12 on C11 axial | 0.25
3: C1-C2-C3-C4 -172°; C6-C7-S8-C9 94°; C7-S8-C9-C10 -82°; C10-C11-Si12-C13 -75°; C11-Si12-C15-C16 -86°; S8 on C9 equatorial; Si12 on C11 axial | 0.54
4: C1-C2-C3-C4 172°; C6-C7-S8-C9 85°; C7-S8-C9-C10 52°; C10-C11-Si12-C13 -56°; C11-Si12-C15-C16 179°; S8 on C9 equatorial; Si12 on C11 axial | 0.61
5: C1-C2-C3-C4 -5°; C6-C7-S8-C9 22°; C7-S8-C9-C10 -172°; C10-C11-Si12-C13 -177°; C11-Si12-C15-C16 -52°; S8 on C9 equatorial; Si12 on C11 axial | 0.79